## Geometry (calculated, isolated molecules, Å, at the energy minimum)

7
C2H4S
H -1.2179 0.9625 0.3187
H -1.3122 -0.5544 -0.6959
S 0.1039 -0.8773 1.3018
C -0.7425 0.0487 -0.0048
H 1.2646 0.9485 0.1115
C 0.7316 0.0405 -0.1281
H 1.1724 -0.5685 -0.9031

Structure: C1CS1